Proton affinities (computed, isolated molecules, 298.15 K, from a machine-learned potential, ±0.6 kcal/mol):

O=C(OCc1ccccc1)C(O)Br:

| ion formed | atom | proton affinity (kcal/mol) |
| --- | --- | --- |
| OC(Br)C(=[OH+])OCc1ccccc1 | O | 197.6 |
| O=C([OH+]Cc1ccccc1)C(O)Br | O | 181.0 |

Oc1cc(F)n[nH]1:

| ion formed | atom | proton affinity (kcal/mol) |
| --- | --- | --- |
| Oc1cc(F)[nH+][nH]1 | N | 208.7 |
| [OH2+]c1cc(F)n[nH]1 | O | 156.4 |

COC(O)(n1cnnn1)C1(CC(=O)n2ccnn2)CCCN1:

| ion formed | atom | proton affinity (kcal/mol) |
| --- | --- | --- |
| COC(O)(n1cnnn1)C1(CC(=O)n2ccnn2)CCC[NH2+]1 | N | 226.7 |
| COC(O)(n1c[nH+]nn1)C1(CC(=O)n2ccnn2)CCCN1 | N | 220.1 |
| COC(O)(n1cnnn1)C1(CC(=O)n2cc[nH+]n2)CCCN1 | N | 219.1 |
| COC(O)(n1cn[nH+]n1)C1(CC(=O)n2ccnn2)CCCN1 | N | 215.8 |

CC(C)(C)c1cc(S)cc(C(=O)O)c1:

| ion formed | atom | proton affinity (kcal/mol) |
| --- | --- | --- |
| CC(C)(C)c1cc(S)cc(C(O)=[OH+])c1 | O | 199.6 |
| CC(C)(C)c1cc([SH2+])cc(C(=O)O)c1 | S | 189.5 |

CSC1CCN(C(N)=O)C(=O)C1:

| ion formed | atom | proton affinity (kcal/mol) |
| --- | --- | --- |
| CSC1CCN(C(N)=[OH+])C(=O)C1 | O | 217.0 |
| CSC1CCN(C(N)=O)C(=[OH+])C1 | O | 216.6 |
| C[SH+]C1CCN(C(N)=O)C(=O)C1 | S | 197.8 |

CC(=O)Nc1cc(Cc2ccccc2)no1:

| ion formed | atom | proton affinity (kcal/mol) |
| --- | --- | --- |
| CC(=O)Nc1cc(Cc2ccccc2)[nH+]o1 | N | 220.1 |
| CC(=[OH+])Nc1cc(Cc2ccccc2)no1 | O | 207.2 |